## Calculated vibrations (gas phase, harmonic)

### CC(=O)N/C=C\C=C/B(O)O, C6H10BNO3

Harmonic vibrations (cm^-1): 31, 33, 41, 64, 82, 148, 151, 231, 280, 284, 417, 421, 436, 509, 526, 549, 588, 605, 629, 671, 725, 782, 785, 830, 968, 988, 998, 1013, 1015, 1035, 1052, 1058, 1163, 1254, 1266, 1291, 1323, 1387, 1405, 1429, 1472, 1485, 1497, 1515, 1637, 1692, 1774, 3054, 3105, 3129, 3129, 3166, 3224, 3239, 3659, 3854, 3897
Zero-point energy: 437 kJ/mol
Entropy at 298.15 K (vibrations below 60 cm^-1 counted as 60): 467.9 J/(mol K)
Rotational constants (GHz): 3.947, 0.340, 0.314

### CC(=O)N/C=C\C=C/C(=O)O, C7H9NO3

Harmonic vibrations (cm^-1): 8, 29, 41, 71, 85, 150, 165, 234, 313, 326, 428, 430, 516, 536, 600, 612, 616, 643, 732, 768, 831, 838, 884, 975, 985, 1003, 1013, 1057, 1060, 1149, 1187, 1254, 1270, 1288, 1339, 1386, 1407, 1471, 1484, 1498, 1516, 1656, 1685, 1779, 1789, 3056, 3134, 3141, 3163, 3213, 3226, 3246, 3660, 3776
Zero-point energy: 411 kJ/mol
Entropy at 298.15 K (vibrations below 60 cm^-1 counted as 60): 457.4 J/(mol K)
Rotational constants (GHz): 4.245, 0.350, 0.324

### CC(=O)N/C=C/C=C\CC#N, C8H10N2O

Harmonic vibrations (cm^-1): 29, 40, 50, 77, 83, 142, 164, 193, 274, 312, 347, 370, 448, 502, 525, 542, 610, 634, 683, 734, 855, 898, 948, 953, 962, 1002, 1004, 1009, 1058, 1151, 1208, 1239, 1254, 1262, 1313, 1325, 1340, 1405, 1425, 1476, 1477, 1497, 1533, 1669, 1709, 1773, 2294, 3051, 3056, 3114, 3132, 3158, 3166, 3167, 3203, 3215, 3640
Zero-point energy: 441 kJ/mol
Entropy at 298.15 K (vibrations below 60 cm^-1 counted as 60): 465.8 J/(mol K)
Rotational constants (GHz): 2.400, 0.412, 0.363

### CC(=O)N/C=C\C=C\CC#N, C8H10N2O

Harmonic vibrations (cm^-1): 34, 41, 52, 53, 132, 136, 154, 220, 224, 284, 358, 401, 445, 456, 542, 598, 619, 661, 669, 757, 820, 884, 964, 966, 979, 996, 1002, 1043, 1058, 1077, 1188, 1237, 1253, 1277, 1299, 1350, 1367, 1406, 1430, 1475, 1477, 1497, 1521, 1678, 1718, 1773, 2300, 3047, 3057, 3082, 3135, 3148, 3162, 3168, 3190, 3233, 3654
Zero-point energy: 441 kJ/mol
Entropy at 298.15 K (vibrations below 60 cm^-1 counted as 60): 465.5 J/(mol K)
Rotational constants (GHz): 2.061, 0.446, 0.368